Heats of reaction (calculated, gas phase, 298.15 K, machine-learned potential, ±0.03 eV):

reaction                                               heat of reaction (eV)  Gibbs energy of reaction (eV)
O=C(O)C1=CC2CCC1C2 + ClCl = O=C(O)C1=CC2CCC1C2Cl + Cl  -1.369                 -1.342
O=C(O)C1=CC2CCC1C2 = C1=CC2CCC1C2 + O=C=O              -0.092                 -0.544
O=C(O)C1=CC2CCC1C2 + CO = COC(=O)C1=CC2CCC1C2 + O      -0.203                 -0.151
O=C(O)C1=CC2CCC1C2 + Br = O=C(O)C1C2CCC(C2)C1Br        -0.829                 -0.352